Tautomeric equilibria, computed (isolated molecules, 298.15 K, from a machine-learned potential, ±0.016 eV)

| tautomer A | tautomer B | ΔH (A to B) (eV) | ΔG (A to B) (eV) | B at equilibrium (%) |
| --- | --- | --- | --- | --- |
| COCCC(=O)C(=O)O | COCC=C(O)C(=O)O | 0.197 | 0.198 | <1 |
| ON=CS | O=NCS | 0.823 | 0.797 | <1 |
| ON=CS | ONC=S | 0.065 | 0.073 | 6 |
| CC(=O)CC=COO | CC(O)=CC=COO | 0.295 | 0.290 | <1 |
| CC(=O)CC=COO | C=C(O)CC=COO | 0.561 | 0.576 | <1 |
| NS(=O)(=O)C[N+](=O)[O-] | NS(=O)(=O)C=[N+]([O-])O | 0.516 | 0.519 | <1 |
| O=CN1CC(O)CC1=O | O=CN1CC(O)C=C1O | 0.749 | 0.762 | <1 |
| CC(=NO)B(O)O | CC(N=O)B(O)O | 0.855 | 0.856 | <1 |